## Acidities of C=C(C)C=C(CC#N)C1CC1, calculated (isolated molecules, 298.15 K, ±0.5 kcal/mol)

ion formed	atom	deprotonation enthalpy (kcal/mol)
C=C(C)C=C([CH-]C#N)C1CC1	C	350.7